Conformers (calculated, gas phase, atoms numbered as in the SMILES, hydrogens last, ±0.1 kcal/mol)

**C=CCOC(=O)[C@H](O)c1ccccc1**

| conformer | shape | ΔE (kcal/mol) |
| --- | --- | --- |
| 1 | C1-C2-C3-O4 -116°; C2-C3-O4-C5 -80°; C3-O4-C5-O6 3°; O4-C5-C7-O8 -170°; C5-C7-O8-H21 -7°; hydrogen bond O8-H···O6 2.03 Å | 0.00 |
| 2 | C1-C2-C3-O4 -5°; C2-C3-O4-C5 166°; C3-O4-C5-O6 2°; O4-C5-C7-O8 -177°; C5-C7-O8-H21 1°; hydrogen bond O8-H···O6 2.03 Å | 0.03 |
| 3 | C1-C2-C3-O4 -2°; C2-C3-O4-C5 177°; C3-O4-C5-O6 3°; O4-C5-C7-O8 -173°; C5-C7-O8-H21 -3°; hydrogen bond O8-H···O6 2.03 Å | 0.06 |
| 4 | C1-C2-C3-O4 -122°; C2-C3-O4-C5 -178°; C3-O4-C5-O6 3°; O4-C5-C7-O8 -168°; C5-C7-O8-H21 -8°; hydrogen bond O8-H···O6 2.04 Å | 0.10 |
| 5 | C1-C2-C3-O4 -122°; C2-C3-O4-C5 180°; C3-O4-C5-O6 2°; O4-C5-C7-O8 -169°; C5-C7-O8-H21 -8°; hydrogen bond O8-H···O6 2.03 Å | 0.11 |

**COC(=O)c1c[nH]nc1SCc1cnccn1**

| conformer | shape | ΔE (kcal/mol) |
| --- | --- | --- |
| 1 | C1-O2-C3-O4 1°; O2-C3-C5-C6 -179°; N8-C9-S10-C11 -4°; C9-S10-C11-C12 -83°; S10-C11-C12-C13 105° | 0.00 |
| 2 | C1-O2-C3-O4 -1°; O2-C3-C5-C6 177°; N8-C9-S10-C11 6°; C9-S10-C11-C12 81°; S10-C11-C12-C13 -107° | 0.00 |
| 3 | C1-O2-C3-O4 0°; O2-C3-C5-C6 -1°; N8-C9-S10-C11 5°; C9-S10-C11-C12 81°; S10-C11-C12-C13 -106° | 0.19 |

**C/N=C(\CCl)COC**

| conformer | shape | ΔE (kcal/mol) |
| --- | --- | --- |
| 1 | N2-C3-C4-Cl5 -84°; N2-C3-C6-O7 -126°; C3-C6-O7-C8 72° | 0.00 |
| 2 | N2-C3-C4-Cl5 -96°; N2-C3-C6-O7 -134°; C3-C6-O7-C8 -176° | 0.07 |
| 3 | N2-C3-C4-Cl5 79°; N2-C3-C6-O7 -146°; C3-C6-O7-C8 -180° | 1.71 |
| 4 | N2-C3-C4-Cl5 -87°; N2-C3-C6-O7 5°; C3-C6-O7-C8 -77° | 2.67 |
| 5 | N2-C3-C4-Cl5 -92°; N2-C3-C6-O7 -83°; C3-C6-O7-C8 -65° | 4.62 |

**C[C@H]1CC[C@H](C(=O)O)[C@H](C(C)(C)C)C1**

| conformer | shape | ΔE (kcal/mol) |
| --- | --- | --- |
| 1 | C4-C5-C6-O7 -63°; C5-C6-O8-H24 -178°; C5-C9-C10-C11 47°; C1 on C2 axial; C6 on C5 axial; C10 on C9 equatorial | 0.00 |
| 2 | C4-C5-C6-O7 118°; C5-C6-O8-H24 179°; C5-C9-C10-C11 45°; C1 on C2 axial; C6 on C5 axial; C10 on C9 equatorial | 1.02 |
| 3 | C4-C5-C6-O7 -22°; C5-C6-O8-H24 179°; C5-C9-C10-C11 -165°; C1 on C2 equatorial; C6 on C5 equatorial; C10 on C9 axial | 2.32 |
| 4 | C4-C5-C6-O7 155°; C5-C6-O8-H24 179°; C5-C9-C10-C11 -44°; C1 on C2 equatorial; C6 on C5 equatorial; C10 on C9 axial | 3.71 |
| 5 | C4-C5-C6-O7 113°; C5-C6-O8-H24 179°; C5-C9-C10-C11 168° | 4.91 |

**C[C@H]1CC[C@H](C(=O)O)[C@@H](C(C)(C)C)C1**

| conformer | shape | ΔE (kcal/mol) |
| --- | --- | --- |
| 1 | C4-C5-C6-O7 -70°; C5-C6-O8-H24 -176°; C5-C9-C10-C11 -62°; C1 on C2 equatorial; C6 on C5 equatorial; C10 on C9 equatorial | 0.00 |
| 2 | C4-C5-C6-O7 114°; C5-C6-O8-H24 178°; C5-C9-C10-C11 49°; C1 on C2 equatorial; C6 on C5 equatorial; C10 on C9 equatorial | 0.11 |
| 3 | C4-C5-C6-O7 -90°; C5-C6-O8-H24 -176°; C5-C9-C10-C11 72° | 2.54 |
| 4 | C4-C5-C6-O7 -1°; C5-C6-O8-H24 -178°; C5-C9-C10-C11 176° | 3.31 |

**Oc1ccc(/N=C\c2ncns2)cc1/N=N/c1nncs1**

| conformer | shape | ΔE (kcal/mol) |
| --- | --- | --- |
| 1 | H22-O1-C2-C3 -180°; C4-C5-N6-C7 -99°; N6-C7-C8-N9 176°; C13-C14-N15-N16 -1°; N15-N16-C17-N18 179°; hydrogen bond O1-H···N15 2.14 Å | 0.00 |
| 2 | H22-O1-C2-C3 -179°; C4-C5-N6-C7 -98°; N6-C7-C8-N9 176°; C13-C14-N15-N16 -1°; N15-N16-C17-N18 -20°; hydrogen bond O1-H···N15 2.11 Å | 3.08 |
| 3 | H22-O1-C2-C3 -179°; C4-C5-N6-C7 -102°; N6-C7-C8-N9 177°; C13-C14-N15-N16 -1°; N15-N16-C17-N18 -21°; hydrogen bond O1-H···N15 2.11 Å | 3.10 |
| 4 | H22-O1-C2-C3 -179°; C4-C5-N6-C7 98°; N6-C7-C8-N9 -177°; C13-C14-N15-N16 -1°; N15-N16-C17-N18 -21°; hydrogen bond O1-H···N15 2.11 Å | 3.10 |
| 5 | H22-O1-C2-C3 -180°; C4-C5-N6-C7 90°; N6-C7-C8-N9 -6°; C13-C14-N15-N16 0°; N15-N16-C17-N18 -21°; hydrogen bond O1-H···N15 2.11 Å | 7.54 |